# Calculated enthalpies of isomers of C13H21ClNO3P (gas phase, 298.15 K, from a machine-learned potential, ±0.3 kcal/mol)

isomer: enthalpy above the lowest of these (kcal/mol)
COc1c(Cl)c[nH]c1[C@H]([C@@H]1CCO[C@@H](O)C1)P(C)C: 3.3
COc1c(Cl)c[nH]c1[C@H]([C@H]1CCO[C@H](O)C1)P(C)C: 0.0
COc1c(Cl)c[nH]c1[C@H]([C@H]1CCO[C@@H](O)C1)P(C)C: 1.5
COc1c(Cl)c[nH]c1[C@H]([C@@H]1CCO[C@H](O)C1)P(C)C: 1.3